Reaction energies (calculated, isolated molecules, 298.15 K, from a machine-learned potential, ±0.6 kcal/mol):

reaction	type	ΔH (kcal/mol)	Gibbs energy of reaction (kcal/mol)	log10 K
CC(C)CCCN=[N+]=[N-] + C#C = CC(C)CCCn1ccnn1	addition of acetylene to the azide	-66.9	-53.9	39.5
CC(C)CCCN=[N+]=[N-] + [H][H] = CC(C)CCCN + N#N	reduction of the azide with hydrogen	-75.4	-77.8	57.0
CC(C)CCCN=[N+]=[N-] + ClCl = CC(C)CC(Cl)CN=[N+]=[N-] + Cl	chlorination of a saturated carbon	-31.2	-30.5	22.3
CC(C)CCCN=[N+]=[N-] + C = CC + CCCCCN=[N+]=[N-]	exchange of groups with methane	4.0	2.6	-1.9
N#CC1CCSCC1 + ClCl = N#CC1(Cl)CCSCC1 + Cl	chlorination of a saturated carbon	-27.4	-26.5	19.4
N#CC1CCSCC1 + OO = N#CC1CCS(=O)CC1 + O	oxidation of the sulfur atom with hydrogen peroxide	-53.5	-51.9	38.0
N#CC1CCSCC1 + ClCl = N#CC1CCSCC1Cl + Cl	chlorination of a saturated carbon	-29.9	-29.2	21.4
N#CC1CCSCC1 + C = C#N + CC1CCSCC1	exchange of groups with methane	8.5	8.3	-6.1
C=C(C#CC)C1CC1 + [H][H] = C=C(C#CC)CCC	opening of the three-membered ring with hydrogen	-37.0	-29.1	21.3
C=C(C#CC)C1CC1 + ClCl = C=C(C#CC)C1CC1Cl + Cl	chlorination of a saturated carbon	-28.4	-27.9	20.5
C=C(C#CC)C1CC1 + C = C#CC + C=C(C)C1CC1	exchange of groups with methane	6.6	6.4	-4.7
C=C(C#CC)C1CC1 + Cl = CC#CC(CCl)C1CC1	addition of hydrogen chloride to the C=C bond	-11.9	-1.2	0.9
N#CCC(=O)NCBr + ClCl = N#CCC(=O)NC(Cl)Br + Cl	chlorination of a saturated carbon	-24.3	-23.6	17.3
N#CCC(=O)NCBr + O = NC(=O)CC(=O)NCBr	addition of water to the C≡N bond	-21.3	-9.8	7.2
N#CCC(=O)NCBr + ClCl = N#CC(Cl)C(=O)NCBr + Cl	chlorination of a saturated carbon	-19.4	-18.7	13.7
N#CCC(=O)NCBr + C = CC#N + CC(=O)NCBr	exchange of groups with methane	-0.7	-2.7	2.0
CC(=O)c1cc(N)no1 + O = CC(O)(O)c1cc(N)no1	hydration of the carbonyl group	-3.2	8.7	-6.4
CC(=O)c1cc(N)no1 + ClCl = CC(=O)c1onc(N)c1Cl + Cl	chlorination of the aromatic ring	-24.5	-24.0	17.6
CC(=O)c1cc(N)no1 + ClCl = Nc1cc(C(=O)CCl)on1 + Cl	chlorination of a saturated carbon	-23.2	-22.5	16.5
CC(=O)c1cc(N)no1 + C#N = CC(O)(C#N)c1cc(N)no1	addition of hydrogen cyanide to the carbonyl group	-6.9	4.7	-3.4
CNS(=O)(=O)CO + ClCl = O=S(=O)(CO)NCCl + Cl	chlorination of a saturated carbon	-30.1	-29.2	21.4
CNS(=O)(=O)CO = CNS(=O)(=O)C=O + [H][H]	loss of hydrogen from the alcohol	25.9	16.7	-12.2
CNS(=O)(=O)CO + ClCl = CNS(=O)(=O)C(O)Cl + Cl	chlorination of a saturated carbon	-28.2	-27.5	20.2
CC1SCC(CO)S1 = CC1SCC(C=O)S1 + [H][H]	loss of hydrogen from the alcohol	19.3	10.0	-7.3
CC1SCC(CO)S1 + ClCl = CC1SCC(Cl)(CO)S1 + Cl	chlorination of a saturated carbon	-30.0	-29.3	21.5
CC1SCC(CO)S1 + C = CC1CSC(C)S1 + CO	exchange of groups with methane	6.9	4.3	-3.2
CC1SCC(CO)S1 + ClCl = CC1SCC(C(O)Cl)S1 + Cl	chlorination of a saturated carbon	-33.4	-32.7	23.9
CC(C)(C)CC(N)(O)S + ClCl = CC(C)(C)C(Cl)C(N)(O)S + Cl	chlorination of a saturated carbon	-28.0	-27.3	20.0
CC(C)(C)CC(N)(O)S + ClCl = CC(C)(CCl)CC(N)(O)S + Cl	chlorination of a saturated carbon	-28.7	-28.2	20.6
CC(C)(C)CC(N)(O)S = CC(C)(C)C=C(N)S + O	loss of water	10.1	-2.1	1.5
CC(C)(C)CC(N)(O)S + C = CCC(C)(C)C + NC(O)S	exchange of groups with methane	3.6	0.4	-0.3
C=CCC(O)Cl + Br = CC(Br)CC(O)Cl	addition of hydrogen bromide to the C=C bond	-19.1	-8.4	6.1
C=CCC(O)Cl + O = OCCCC(O)Cl	addition of water to the C=C bond	-10.9	1.0	-0.8
C=CCC(O)Cl + ClCl = C=CC(Cl)C(O)Cl + Cl	chlorination of a saturated carbon	-27.8	-27.3	20.0
C=CCC(O)Cl = C=CC=CCl + O	loss of water	10.7	-0.6	0.4
OCCC=CC1CO1 + Cl = OCCCC(Cl)C1CO1	addition of hydrogen chloride to the C=C bond	-15.9	-3.9	2.9
OCCC=CC1CO1 + C=CC=C = OCCC1CC=CCC1C1CO1	Diels-Alder reaction with 1,3-butadiene	-38.1	-22.9	16.8
OCCC=CC1CO1 = O=CCC=CC1CO1 + [H][H]	loss of hydrogen from the alcohol	18.4	9.4	-6.9
OCCC=CC1CO1 + C = CC=CC1CO1 + CCO	exchange of groups with methane	3.4	1.2	-0.9
C[Si](C)(C)CC(=O)S + ClCl = C[Si](C)(C)C(Cl)C(=O)S + Cl	chlorination of a saturated carbon	-25.5	-24.6	18.0
C[Si](C)(C)CC(=O)S + ClCl = C[Si](C)(CCl)CC(=O)S + Cl	chlorination of a saturated carbon	-25.2	-24.6	18.0
C[Si](C)(C)CC(=O)S + C = CC(=O)S + C[Si](C)(C)C	exchange of groups with methane	4.1	2.6	-1.9
C[Si](C)(C)CC(=O)S + C = CC[Si](C)(C)C + O=CS	exchange of groups with methane	14.7	12.3	-9.0
COc1ccc(C=O)s1 + O = COc1ccc(C(O)O)s1	hydration of the carbonyl group	-0.7	10.4	-7.6
COc1ccc(C=O)s1 + ClCl = COc1cc(Cl)c(C=O)s1 + Cl	chlorination of the aromatic ring	-27.2	-26.7	19.6
COc1ccc(C=O)s1 + C = C=O + COc1ccc(C)s1	exchange of groups with methane	14.8	13.1	-9.6
COc1ccc(C=O)s1 + ClCl = O=Cc1ccc(OCCl)s1 + Cl	chlorination of a saturated carbon	-28.7	-27.9	20.5